## Computed conformers (gas phase, atoms numbered as in the SMILES, hydrogens last, machine-learned potential, ±0.1 kcal/mol)

### C=CO[C@H](/C=C\OC)OC

| conformer | shape | ΔE (kcal/mol) |
| --- | --- | --- |
| 1 | C1-C2-O3-C4 5°; C2-O3-C4-C5 -83°; O3-C4-C5-C6 121°; C5-C6-O7-C8 175°; O3-C4-O9-C10 -69° | 0.00 |
| 2 | C1-C2-O3-C4 5°; C2-O3-C4-C5 -83°; O3-C4-C5-C6 122°; C5-C6-O7-C8 169°; O3-C4-O9-C10 -67° | 0.01 |
| 3 | C1-C2-O3-C4 -172°; C2-O3-C4-C5 -172°; O3-C4-C5-C6 148°; C5-C6-O7-C8 -177°; O3-C4-O9-C10 65° | 1.04 |
| 4 | C1-C2-O3-C4 175°; C2-O3-C4-C5 -76°; O3-C4-C5-C6 103°; C5-C6-O7-C8 164°; O3-C4-O9-C10 -66° | 1.14 |
| 5 | C1-C2-O3-C4 -8°; C2-O3-C4-C5 -165°; O3-C4-C5-C6 136°; C5-C6-O7-C8 -163°; O3-C4-O9-C10 -167° | 1.51 |

### N#CC[C@H]1CN1c1ccc(F)cc1

| conformer | shape | ΔE (kcal/mol) |
| --- | --- | --- |
| 1 | C2-C3-C4-C5 -151°; C5-N6-C7-C8 51° | 0.00 |
| 2 | C2-C3-C4-C5 88°; C5-N6-C7-C8 -129° | 0.63 |
| 3 | C2-C3-C4-C5 -159°; C5-N6-C7-C8 143° | 1.98 |
| 4 | C2-C3-C4-C5 89°; C5-N6-C7-C8 144° | 2.24 |
| 5 | C2-C3-C4-C5 -150°; C5-N6-C7-C8 -29° | 3.43 |

### CP(C)c1cc([Si](C)(C)C)[nH]n1

| conformer | shape | ΔE (kcal/mol) |
| --- | --- | --- |
| 1 | C1-P2-C4-C5 134°; C5-C6-Si7-C8 -50° | 0.00 |
| 2 | C1-P2-C4-C5 -131°; C5-C6-Si7-C8 -112° | 0.13 |
| 3 | C1-P2-C4-C5 -177°; C5-C6-Si7-C8 -34° | 0.43 |
| 4 | C1-P2-C4-C5 -108°; C5-C6-Si7-C8 21° | 0.78 |

### CS/C=C/c1cccc(NC(C)=O)c1

| conformer | shape | ΔE (kcal/mol) |
| --- | --- | --- |
| 1 | C1-S2-C3-C4 -159°; C3-C4-C5-C6 -175°; C8-C9-N10-C11 172°; C9-N10-C11-C12 -175° | 0.00 |
| 2 | C1-S2-C3-C4 150°; C3-C4-C5-C6 -11°; C8-C9-N10-C11 4°; C9-N10-C11-C12 176° | 0.56 |
| 3 | C1-S2-C3-C4 150°; C3-C4-C5-C6 -13°; C8-C9-N10-C11 179°; C9-N10-C11-C12 -177° | 0.62 |
| 4 | C1-S2-C3-C4 -146°; C3-C4-C5-C6 18°; C8-C9-N10-C11 -179°; C9-N10-C11-C12 178° | 0.67 |
| 5 | C1-S2-C3-C4 179°; C3-C4-C5-C6 5°; C8-C9-N10-C11 1°; C9-N10-C11-C12 -180° | 0.98 |

### CS/C=C\c1cccc(NC(C)=O)c1

| conformer | shape | ΔE (kcal/mol) |
| --- | --- | --- |
| 1 | C1-S2-C3-C4 -167°; C3-C4-C5-C6 157°; C8-C9-N10-C11 2°; C9-N10-C11-C12 178° | 0.00 |
| 2 | C1-S2-C3-C4 166°; C3-C4-C5-C6 -159°; C8-C9-N10-C11 -3°; C9-N10-C11-C12 -178° | 0.03 |
| 3 | C1-S2-C3-C4 -171°; C3-C4-C5-C6 -17°; C8-C9-N10-C11 -177°; C9-N10-C11-C12 179° | 0.37 |
| 4 | C1-S2-C3-C4 -165°; C3-C4-C5-C6 -23°; C8-C9-N10-C11 -176°; C9-N10-C11-C12 178° | 0.40 |
| 5 | C1-S2-C3-C4 -167°; C3-C4-C5-C6 -20°; C8-C9-N10-C11 -178°; C9-N10-C11-C12 177° | 0.40 |

### O=C(Cc1ccco1)OCc1ccc(F)cc1

| conformer | shape | ΔE (kcal/mol) |
| --- | --- | --- |
| 1 | O1-C2-C3-C4 -6°; C2-C3-C4-C5 107°; O1-C2-O9-C10 -3°; C2-O9-C10-C11 -82°; O9-C10-C11-C12 99° | 0.00 |
| 2 | O1-C2-C3-C4 -145°; C2-C3-C4-C5 -116°; O1-C2-O9-C10 -2°; C2-O9-C10-C11 -84°; O9-C10-C11-C12 -81° | 0.04 |
| 3 | O1-C2-C3-C4 -137°; C2-C3-C4-C5 -117°; O1-C2-O9-C10 -2°; C2-O9-C10-C11 -83°; O9-C10-C11-C12 -79° | 0.07 |
| 4 | O1-C2-C3-C4 101°; C2-C3-C4-C5 -54°; O1-C2-O9-C10 -8°; C2-O9-C10-C11 -78°; O9-C10-C11-C12 -71° | 0.17 |
| 5 | O1-C2-C3-C4 135°; C2-C3-C4-C5 117°; O1-C2-O9-C10 -4°; C2-O9-C10-C11 -175°; O9-C10-C11-C12 -136° | 0.50 |